# Bond lengths and angles (calculated, isolated molecules, atoms numbered as in the SMILES, hydrogens last)

## O[C@H]([C@H]1CNC[C@H]2CCCO[C@H]21)[C@@H]1Cc2ccccc2N1

bond: length (Å)
O1-C2: 1.419
C2-C3: 1.521
C3-C4: 1.525
C4-N5: 1.458
N5-C6: 1.457
C6-C7: 1.523
C7-C8: 1.529
C8-C9: 1.526
C9-C10: 1.517
C10-O11: 1.418
O11-C12: 1.424
C2-C13: 1.524
C13-C14: 1.540
C14-C15: 1.505
C15:C16: 1.383
C16:C17: 1.397
C17:C18: 1.391
C18:C19: 1.395
C19:C20: 1.387
C20-N21: 1.406
C12-C3: 1.524
N21-C13: 1.480
C12-C7: 1.530
C20:C15: 1.395

angle: value (degrees)
O1-C2-C3: 107.2
O1-C2-C13: 109.7
C3-C2-C13: 113.9
C2-C3-C4: 110.4
C2-C3-C12: 112.6
C4-C3-C12: 110.7
C3-C4-N5: 109.4
C4-N5-C6: 110.8
N5-C6-C7: 109.1
C6-C7-C8: 112.8
C6-C7-C12: 110.7
C8-C7-C12: 109.6
C7-C8-C9: 111.7
C8-C9-C10: 109.7

## O[C@H]([C@H]1CNC[C@H]2CCCO[C@@H]21)[C@H]1Cc2ccccc2N1

bond: length (Å)
O1-C2: 1.425
C2-C3: 1.538
C3-C4: 1.528
C4-N5: 1.459
N5-C6: 1.457
C6-C7: 1.520
C7-C8: 1.523
C8-C9: 1.525
C9-C10: 1.518
C10-O11: 1.422
O11-C12: 1.424
C2-C13: 1.539
C13-C14: 1.545
C14-C15: 1.506
C15:C16: 1.383
C16:C17: 1.397
C17:C18: 1.392
C18:C19: 1.394
C19:C20: 1.389
C20-N21: 1.397
C12-C3: 1.522
N21-C13: 1.474
C12-C7: 1.524
C20:C15: 1.395

angle: value (degrees)
O1-C2-C3: 108.9
O1-C2-C13: 109.3
C3-C2-C13: 116.5
C2-C3-C4: 115.7
C2-C3-C12: 114.3
C4-C3-C12: 107.5
C3-C4-N5: 109.0
C4-N5-C6: 110.9
N5-C6-C7: 109.3
C6-C7-C8: 113.1
C6-C7-C12: 109.4
C8-C7-C12: 109.5
C7-C8-C9: 110.0
C8-C9-C10: 110.3

## N#Cc1ccc(/N=C/c2cnccn2)cc1C(N)=O

bond: length (Å)
N1#C2: 1.159
C2-C3: 1.432
C3:C4: 1.401
C4:C5: 1.381
C5:C6: 1.396
C6-N7: 1.405
N7=C8: 1.276
C8-C9: 1.469
C9:C10: 1.398
C10:N11: 1.330
N11:C12: 1.336
C12:C13: 1.390
C13:N14: 1.332
C6:C15: 1.393
C15:C16: 1.392
C16-C17: 1.515
C17-N18: 1.350
C17=O19: 1.219
C16:C3: 1.405
N14:C9: 1.336

angle: value (degrees)
N1-C2-C3: 179.7
C2-C3-C4: 116.5
C2-C3-C16: 123.2
C4-C3-C16: 120.3
C3-C4-C5: 120.6
C4-C5-C6: 119.6
C5-C6-N7: 117.9
C5-C6-C15: 119.7
N7-C6-C15: 122.3
C6-N7-C8: 118.2
N7-C8-C9: 121.2
C8-C9-C10: 122.2
C8-C9-N14: 115.9
C10-C9-N14: 121.9